## Conformers (computed, isolated molecules, atoms numbered as in the SMILES, hydrogens last, machine-learned potential, ±0.004 eV)

### OCC[C@@]1(O)C[C@H]2NC[C@@H](Cl)[C@@H]21

conformer: shape | ΔE (eV)
- 1: H13-O1-C2-C3 163°; O1-C2-C3-C4 -59°; C2-C3-C4-O5 76°; C3-C4-O5-H18 -46°; hydrogen bond O5-H···O1 1.95 Å | 0.000
- 2: H13-O1-C2-C3 168°; O1-C2-C3-C4 -60°; C2-C3-C4-O5 75°; C3-C4-O5-H18 -45°; hydrogen bond O5-H···O1 1.94 Å | 0.038
- 3: H13-O1-C2-C3 -72°; O1-C2-C3-C4 -63°; C2-C3-C4-O5 66°; C3-C4-O5-H18 -44°; hydrogen bond O5-H···O1 1.95 Å | 0.041
- 4: H13-O1-C2-C3 -176°; O1-C2-C3-C4 61°; C2-C3-C4-O5 -71°; C3-C4-O5-H18 43°; hydrogen bond O5-H···O1 1.94 Å | 0.077

### COP(OC)OC[S@@](C)=O

- 1: C1-O2-P3-O4 -173°; O2-P3-O4-C5 72°; O2-P3-O6-C7 44°; P3-O6-C7-S8 -125°; O6-C7-S8-C9 -53° | 0.000
- 2: C1-O2-P3-O4 -74°; O2-P3-O4-C5 170°; O2-P3-O6-C7 52°; P3-O6-C7-S8 111°; O6-C7-S8-C9 66° | 0.070
- 3: C1-O2-P3-O4 172°; O2-P3-O4-C5 -72°; O2-P3-O6-C7 -47°; P3-O6-C7-S8 -162°; O6-C7-S8-C9 67° | 0.115
- 4: C1-O2-P3-O4 50°; O2-P3-O4-C5 90°; O2-P3-O6-C7 -179°; P3-O6-C7-S8 101°; O6-C7-S8-C9 63° | 0.115
- 5: C1-O2-P3-O4 92°; O2-P3-O4-C5 50°; O2-P3-O6-C7 72°; P3-O6-C7-S8 -167°; O6-C7-S8-C9 66° | 0.122

### CC[C@@](C)([C@@H](Nc1nnns1)OC)[N+](=O)[O-]

- 1: C1-C2-C3-C4 -65°; C2-C3-C5-N6 46°; C3-C5-N6-C7 -133°; C5-N6-C7-N8 6°; C3-C5-O12-C13 168°; hydrogen bond N6-H···O16 2.09 Å | 0.000
- 2: C1-C2-C3-C4 66°; C2-C3-C5-N6 172°; C3-C5-N6-C7 -135°; C5-N6-C7-N8 -154°; C3-C5-O12-C13 167° | 0.075
- 3: C1-C2-C3-C4 57°; C2-C3-C5-N6 45°; C3-C5-N6-C7 -133°; C5-N6-C7-N8 -175°; C3-C5-O12-C13 172°; hydrogen bond N6-H···O15 2.15 Å | 0.080
- 4: C1-C2-C3-C4 179°; C2-C3-C5-N6 -179°; C3-C5-N6-C7 84°; C5-N6-C7-N8 -164°; C3-C5-O12-C13 160° | 0.090

### CC[C@@](C)([C@H](Nc1nnns1)OC)[N+](=O)[O-]

- 1: C1-C2-C3-C4 47°; C2-C3-C5-N6 -174°; C3-C5-N6-C7 111°; C5-N6-C7-N8 10°; C3-C5-O12-C13 -167°; hydrogen bond N6-H···O15 2.09 Å | 0.000
- 2: C1-C2-C3-C4 63°; C2-C3-C5-N6 -64°; C3-C5-N6-C7 128°; C5-N6-C7-N8 164°; C3-C5-O12-C13 -164° | 0.007
- 3: C1-C2-C3-C4 177°; C2-C3-C5-N6 -60°; C3-C5-N6-C7 132°; C5-N6-C7-N8 -18°; C3-C5-O12-C13 -156° | 0.032
- 4: C1-C2-C3-C4 -174°; C2-C3-C5-N6 -162°; C3-C5-N6-C7 101°; C5-N6-C7-N8 7°; C3-C5-O12-C13 -162°; hydrogen bond N6-H···O16 2.21 Å | 0.034
- 5: C1-C2-C3-C4 180°; C2-C3-C5-N6 -57°; C3-C5-N6-C7 142°; C5-N6-C7-N8 161°; C3-C5-O12-C13 -163° | 0.039

### CN1C[C@@H](OC(=O)c2nc(NO)ccc2/C=N/O)C[C@@H]1NO

- 1: C3-C4-O5-C6 -173°; C4-O5-C6-O7 3°; O5-C6-C8-N9 33°; N9-C10-N11-O12 -152°; C10-N11-O12-H30 -124° | 0.000
- 2: C3-C4-O5-C6 -166°; C4-O5-C6-O7 0°; O5-C6-C8-N9 -142°; N9-C10-N11-O12 -14°; C10-N11-O12-H30 7°; hydrogen bond O12-H···N9 1.91 Å; hydrogen bond O22-H···N2 2.08 Å | 0.031
- 3: C3-C4-O5-C6 -76°; C4-O5-C6-O7 -2°; O5-C6-C8-N9 -32°; N9-C10-N11-O12 -152°; C10-N11-O12-H30 -125° | 0.056
- 4: C3-C4-O5-C6 -169°; C4-O5-C6-O7 -2°; O5-C6-C8-N9 -30°; N9-C10-N11-O12 152°; C10-N11-O12-H30 125° | 0.060
- 5: C3-C4-O5-C6 -72°; C4-O5-C6-O7 -2°; O5-C6-C8-N9 139°; N9-C10-N11-O12 -14°; C10-N11-O12-H30 10°; hydrogen bond O12-H···N9 1.91 Å | 0.068

### NCOc1ncncn1

- 1: H10-N1-C2-O3 -66°; N1-C2-O3-C4 73°; C2-O3-C4-N5 -1° | 0.000
- 2: H10-N1-C2-O3 -61°; N1-C2-O3-C4 180°; C2-O3-C4-N5 -179° | 0.051
- 3: H10-N1-C2-O3 -100°; N1-C2-O3-C4 70°; C2-O3-C4-N5 -179° | 0.131
- 4: H10-N1-C2-O3 -115°; N1-C2-O3-C4 179°; C2-O3-C4-N5 0° | 0.221